Computed geometry (gas phase, Å, at the energy minimum):

**C=C(c1ccccc1COC)S(N)(=O)=O, C10H13NO3S**

Rotational constants (GHz): 0.728, 0.526, 0.373

28
C=C(c1ccccc1COC)S(N)(=O)=O
C -1.0082 0.6259 -0.3074
H 0.3605 4.2495 -0.4780
C -1.1503 2.8867 -1.1638
H 1.5048 2.5521 0.9164
H -0.5296 -0.1845 2.8418
C 0.1274 0.9896 0.4350
O 3.3198 0.5460 0.7624
C 0.8359 -0.0187 1.2573
H -1.7503 -1.0753 0.7730
H -0.2132 -3.6439 -1.0514
S 2.4173 -0.5561 0.6444
C -1.5499 -0.7734 -0.2600
H 0.9680 -1.2900 2.9206
H -2.5045 1.3031 -1.6766
C -1.6329 1.5839 -1.1002
C -0.9694 -3.0179 -0.5874
H 2.2249 0.0842 -1.4494
O 2.7027 -1.8126 1.2528
H -1.6487 3.6165 -1.7858
O -0.6073 -1.6708 -0.8266
C -0.0238 3.2406 -0.4332
H -1.9457 -3.2430 -1.0242
N 2.2029 -0.7962 -0.9531
H -0.9999 -3.2220 0.4862
C 0.3984 -0.5297 2.4065
C 0.6169 2.2927 0.3573
H -2.4909 -0.8278 -0.8161
H 1.3450 -1.3087 -1.1406

**CC(C)c1cccc(/C=C/CC(=O)O)c1, C13H16O2**

Rotational constants (GHz): 0.958, 0.263, 0.219

31
CC(C)c1cccc(/C=C/CC(=O)O)c1
C -1.5516 2.8428 2.1755
H 0.0936 1.6269 1.3735
H -1.8608 2.8638 5.3427
C 0.5869 -1.2125 -1.5271
C 3.0398 -1.0835 -0.9851
C -0.1096 -1.3697 -2.7256
H 1.4423 -2.4617 0.8166
C -1.6249 1.3425 0.1908
H 0.5987 -0.2221 0.3722
C -1.3111 2.4476 3.6095
H 0.2695 -2.0531 -3.4746
H 2.5504 -3.5887 0.0334
H -2.6226 2.9582 2.0156
H 3.1970 -0.3833 -1.8046
O -0.5156 1.6323 3.9930
H 3.9493 -1.6698 -0.8524
O -2.0933 3.1543 4.4518
H -1.8217 -0.8035 -3.8881
H 2.0669 -2.5707 -2.1683
C 1.8499 -1.9998 -1.2619
H -2.6923 0.7548 -2.1783
H 0.8177 -3.6604 -0.3153
C -0.9466 1.8779 1.2098
C 1.6518 -2.9894 -0.1147
H 2.8811 -0.5055 -0.0741
C 0.0822 -0.3323 -0.5729
C -1.7768 0.2066 -1.9979
H -1.1117 3.8386 2.0627
H -2.6616 1.6325 0.0477
C -1.0901 0.3947 -0.7955
C -1.2868 -0.6676 -2.9585

**Br[C@@H]1C=C1C1CC1, C6H7Br**

Rotational constants (GHz): 3.458, 1.025, 0.859

14
Br[C@@H]1C=C1C1CC1
C -0.4984 -1.7959 -1.2023
H 1.0789 1.6089 -0.3845
C -0.0634 -0.8279 -0.4407
H 0.1474 0.8993 2.4872
H -0.9324 1.2104 1.0462
C 0.0259 0.8793 1.4159
H 1.2192 -0.9976 1.2802
H 2.1722 1.2944 1.0420
H -0.6800 0.1089 -2.4141
C -0.9671 -0.4503 -1.5338
Br -2.8234 0.0872 -1.1015
C 0.6612 -0.2886 0.6877
C 1.2242 1.1108 0.5616
H -0.5645 -2.8389 -1.4441

**N#Cc1ccc(-c2ccc(CCl)cc2)cc1, C14H10ClN**

Rotational constants (GHz): 2.160, 0.158, 0.154

26
N#Cc1ccc(-c2ccc(CCl)cc2)cc1
H 1.0356 1.9023 0.3894
H -0.8087 -1.7950 3.0905
C -0.4394 -0.1110 -5.3558
C -0.4749 1.1312 -3.2436
C 0.2155 0.0891 3.1350
Cl 1.8672 -0.6848 5.1520
H -1.0197 -1.8466 0.6395
H 1.2219 1.9603 2.8426
H 0.2451 -2.1241 -1.2945
C -0.4057 -0.9835 2.4989
C -0.5141 -1.0178 1.1159
H -0.6784 2.0368 -3.7959
C -0.0778 -1.2532 -3.2177
H -0.5056 2.0917 -1.3362
C 0.6154 1.0978 0.9774
C -0.3688 1.1573 -1.8620
C -0.1175 -0.0121 -1.1378
C 0.0262 -1.2148 -1.8362
H 0.3911 1.1308 5.0039
H -0.4618 -0.4214 5.1067
C -0.3297 -0.0774 -3.9266
N -0.5269 -0.1383 -6.5105
C 0.3471 0.1158 4.6218
C -0.0043 0.0227 0.3350
C 0.7254 1.1284 2.3604
H 0.0428 -2.1842 -3.7521

**C[S@@](=O)CC(=O)/C=C/c1ccc(C#N)cc1, C12H11NO2S**

Rotational constants (GHz): 1.219, 0.190, 0.172

27
C[S@@](=O)CC(=O)/C=C/c1ccc(C#N)cc1
C 0.8364 0.0762 -2.0607
O -1.5090 -0.6596 3.3814
H 0.5279 -1.0158 1.9187
H -3.0490 -0.9741 0.5941
H 4.0991 -1.6433 -0.9148
S -3.2913 1.3230 0.9905
C 3.1236 -0.5335 -2.4741
H -2.9630 1.7917 3.3104
C 2.0743 -1.1573 -0.4002
C 3.1849 -1.1590 -1.2250
H 1.9059 0.5655 -3.8590
N 5.2046 -0.5354 -4.0197
H -1.2107 -0.1544 -0.4665
O -2.4733 1.6489 -0.2033
H -2.7752 3.2243 2.2541
C -2.9131 -0.3926 1.5048
H -0.0787 0.5601 -2.3743
H 2.1266 -1.6548 0.5576
C 0.8867 -0.5359 -0.8046
H -3.6861 -0.6533 2.2262
C -0.3115 -0.4940 0.0331
H -1.4643 2.0183 2.3567
C -0.3549 -0.7521 1.3505
C -1.5692 -0.6152 2.1640
C 4.2747 -0.5338 -3.3292
C -2.5411 2.1709 2.3816
C 1.9456 0.0855 -2.8924

**C[S@@](=O)CC(=O)/C=C\c1ccc(C#N)cc1, C12H11NO2S**

Rotational constants (GHz): 1.660, 0.169, 0.159

27
C[S@@](=O)CC(=O)/C=C\c1ccc(C#N)cc1
H -2.9112 3.6562 -0.6858
C 3.0669 -0.0780 0.8225
C 5.0136 -1.3447 1.6063
H 3.5835 0.8373 1.0719
C 1.7906 -0.0329 0.2817
C 3.0471 -2.4926 0.7017
H -2.2217 -0.8398 -1.0136
S -4.0545 1.5593 -0.6804
H -0.4218 -2.2452 -1.1070
H -3.7447 3.2897 -2.2225
C 1.7768 -2.4393 0.1559
C -2.8488 1.1161 0.6199
H -3.2880 0.2412 1.0978
O -4.0895 0.4476 -1.6590
C -1.4629 0.8377 0.0829
H 1.3152 0.9166 0.1014
H -2.1881 2.5015 -1.8474
H -2.8128 1.9540 1.3140
C -0.2323 -1.2975 -0.6137
C 1.1180 -1.2170 -0.0465
O -0.6067 1.7003 0.1610
C -3.1146 2.8904 -1.4320
H 1.2757 -3.3596 -0.1126
C -1.3020 -0.4785 -0.5667
H 3.5401 -3.4400 0.8622
N 6.0761 -1.3787 2.0667
C 3.6960 -1.3041 1.0414